Geometry and vibrations (calculated, isolated molecules, Å, at the energy minimum):

C=C[C@@H](OC#N)c1cccs1, C8H7NOS

Harmonic vibrations (cm^-1): 35, 54, 75, 126, 148, 195, 257, 344, 350, 500, 506, 552, 572, 581, 634, 667, 724, 734, 782, 852, 878, 889, 925, 961, 996, 1013, 1066, 1101, 1112, 1134, 1223, 1238, 1316, 1327, 1350, 1407, 1458, 1470, 1575, 1700, 2300, 3058, 3166, 3180, 3214, 3230, 3254, 3263
Zero-point energy: 344 kJ/mol
Entropy at 298.15 K (vibrations below 60 cm^-1 counted as 60): 427.8 J/(mol K)
Rotational constants (GHz): 1.307, 0.896, 0.611

18
C8H7NOS
C 2.93 0.06 -0.91
C 2.10 -0.03 0.12
C 0.78 0.67 0.23
O 0.67 1.57 -0.93
C -0.36 2.34 -0.89
N -1.28 3.04 -0.85
C -0.38 -0.25 0.29
C -1.54 -0.08 1.00
C -2.48 -1.11 0.78
C -2.01 -2.05 -0.09
S -0.44 -1.69 -0.65
H 3.86 -0.49 -0.91
H 2.71 0.69 -1.76
H 2.33 -0.66 0.97
H 0.76 1.31 1.12
H -1.70 0.77 1.65
H -3.45 -1.16 1.25
H -2.51 -2.94 -0.44

C=CCCOC(=O)OC[N+](=O)[O-], C6H9NO5

Harmonic vibrations (cm^-1): 34, 40, 55, 67, 103, 118, 128, 242, 305, 328, 374, 383, 424, 480, 571, 603, 648, 696, 729, 795, 854, 897, 918, 941, 948, 996, 1016, 1035, 1081, 1116, 1187, 1215, 1265, 1290, 1311, 1312, 1330, 1374, 1389, 1412, 1429, 1458, 1476, 1482, 1505, 1643, 1697, 1826, 3035, 3087, 3097, 3125, 3144, 3155, 3161, 3207, 3238
Zero-point energy: 423 kJ/mol
Entropy at 298.15 K (vibrations below 60 cm^-1 counted as 60): 465.1 J/(mol K)
Rotational constants (GHz): 2.227, 0.467, 0.428

21
C6H9NO5
C 1.07 2.59 -0.61
C -0.16 2.35 -0.15
C -1.31 1.95 -1.02
C -1.85 0.57 -0.68
O -0.85 -0.43 -0.93
C -0.15 -0.81 0.12
O -0.28 -0.49 1.26
O 0.81 -1.67 -0.33
C 1.58 -2.23 0.67
N 0.85 -3.36 1.36
O -0.30 -3.60 1.04
O 1.51 -3.94 2.20
H 1.29 2.52 -1.66
H 1.87 2.88 0.06
H -0.36 2.42 0.91
H -2.14 2.66 -0.90
H -1.01 1.96 -2.07
H -2.68 0.31 -1.32
H -2.16 0.51 0.37
H 1.83 -1.52 1.46
H 2.45 -2.67 0.22

C#C[C@@H]1N[C@@H]2[C@H]3NCCC[C@@H]3CS[C@@H]2[C@H]1OCC, C14H22N2OS

Harmonic vibrations (cm^-1): 33, 51, 62, 77, 82, 117, 144, 176, 196, 202, 234, 251, 260, 309, 318, 334, 365, 371, 397, 423, 459, 471, 479, 521, 534, 548, 580, 642, 658, 666, 717, 766, 803, 823, 835, 854, 862, 870, 902, 911, 912, 938, 963, 996, 1004, 1019, 1027, 1064, 1075, 1086, 1101, 1121, 1126, 1131, 1154, 1166, 1172, 1176, 1188, 1189, 1201, 1224, 1243, 1256, 1263, 1283, 1293, 1304, 1309, 1312, 1324, 1333, 1339, 1367, 1378, 1381, 1386, 1389, 1410, 1411, 1424, 1449, 1460, 1470, 1484, 1493, 1493, 1496, 1508, 1510, 1532, 2170, 2898, 2930, 2993, 3006, 3014, 3025, 3029, 3035, 3039, 3050, 3056, 3066, 3066, 3083, 3089, 3091, 3093, 3131, 3137, 3461, 3515, 3537
Zero-point energy: 916 kJ/mol
Entropy at 298.15 K (vibrations below 60 cm^-1 counted as 60): 554.0 J/(mol K)
Rotational constants (GHz): 0.623, 0.277, 0.225

40
C14H22N2OS
C 1.40 1.27 -2.72
C 0.46 1.43 -1.97
C -0.69 1.58 -1.09
N -0.30 2.09 0.25
C -0.40 0.94 1.17
C 0.92 0.17 1.14
N 1.95 1.05 1.69
C 3.28 0.46 1.59
C 3.32 -0.81 2.42
C 2.25 -1.78 1.95
C 0.86 -1.13 1.93
C -0.15 -2.09 1.31
S -1.84 -1.48 1.36
C -1.60 0.16 0.65
C -1.45 0.23 -0.86
O -2.73 0.22 -1.45
C -2.70 0.03 -2.85
C -4.12 -0.06 -3.35
H 2.23 1.15 -3.36
H -1.39 2.28 -1.55
H -0.96 2.80 0.53
H -0.55 1.31 2.19
H 1.15 -0.09 0.10
H 1.90 1.92 1.18
H 3.54 0.21 0.55
H 4.00 1.18 1.95
H 3.15 -0.55 3.47
H 4.31 -1.27 2.35
H 2.23 -2.67 2.58
H 2.49 -2.11 0.93
H 0.56 -0.90 2.96
H -0.17 -3.03 1.85
H 0.14 -2.30 0.27
H -2.51 0.71 0.91
H -0.86 -0.60 -1.25
H -2.17 0.86 -3.33
H -2.14 -0.89 -3.08
H -4.66 0.85 -3.11
H -4.13 -0.21 -4.42
H -4.63 -0.90 -2.87

C#C[C@@H]1N[C@@H]2[C@H]3NCCC[C@@H]3CS[C@H]2[C@@H]1OCC, C14H22N2OS

Harmonic vibrations (cm^-1): 21, 48, 56, 93, 111, 130, 142, 180, 188, 212, 236, 247, 260, 283, 315, 323, 346, 358, 367, 394, 448, 460, 472, 516, 550, 571, 595, 624, 638, 660, 698, 758, 788, 809, 825, 848, 864, 873, 886, 892, 922, 925, 960, 994, 1038, 1047, 1056, 1075, 1086, 1090, 1111, 1121, 1129, 1141, 1154, 1162, 1170, 1183, 1192, 1196, 1208, 1220, 1241, 1244, 1271, 1278, 1298, 1312, 1320, 1332, 1339, 1350, 1358, 1367, 1376, 1384, 1387, 1390, 1392, 1401, 1410, 1450, 1453, 1466, 1483, 1490, 1491, 1499, 1503, 1508, 1528, 2177, 2902, 2964, 2996, 2997, 3008, 3009, 3015, 3020, 3030, 3032, 3047, 3050, 3054, 3067, 3075, 3091, 3095, 3130, 3136, 3463, 3467, 3553
Zero-point energy: 915 kJ/mol
Entropy at 298.15 K (vibrations below 60 cm^-1 counted as 60): 552.9 J/(mol K)
Rotational constants (GHz): 0.745, 0.228, 0.184

40
C14H22N2OS
C -1.56 1.18 4.18
C -1.55 0.93 3.00
C -1.58 0.61 1.58
N -0.81 -0.60 1.28
C -0.52 -0.51 -0.14
C 0.43 -1.55 -0.66
N -0.16 -2.88 -0.48
C 0.74 -3.94 -0.96
C 1.18 -3.75 -2.40
C 1.78 -2.36 -2.60
C 0.82 -1.27 -2.12
C 1.43 0.12 -2.32
S 0.32 1.48 -1.87
C 0.05 0.90 -0.20
C -0.93 1.71 0.65
O -0.24 2.72 1.32
C -1.07 3.81 1.70
C -0.25 4.75 2.54
H -1.55 1.39 5.22
H -2.63 0.50 1.27
H -1.30 -1.45 1.53
H -1.44 -0.53 -0.76
H 1.34 -1.52 -0.04
H -1.02 -2.92 -1.02
H 0.24 -4.90 -0.83
H 1.61 -3.94 -0.30
H 1.90 -4.52 -2.68
H 0.31 -3.86 -3.06
H 2.71 -2.28 -2.03
H 2.03 -2.20 -3.65
H -0.10 -1.32 -2.72
H 1.69 0.27 -3.37
H 2.34 0.21 -1.73
H 1.00 0.90 0.34
H -1.71 2.14 0.02
H -1.93 3.44 2.26
H -1.44 4.31 0.80
H 0.10 4.23 3.44
H -0.85 5.60 2.85
H 0.61 5.10 1.99

C[C@@H]1C[C@H](O)[C@]1(F)NC(=O)N(c1ccnnc1)C(C)(C)C, C14H21FN4O2

Harmonic vibrations (cm^-1): 17, 36, 48, 52, 64, 88, 103, 128, 161, 171, 197, 218, 224, 251, 261, 267, 288, 298, 312, 320, 337, 358, 387, 396, 401, 421, 435, 456, 479, 483, 509, 536, 548, 578, 588, 629, 662, 715, 740, 775, 786, 827, 846, 868, 880, 916, 940, 947, 953, 960, 967, 973, 993, 998, 1024, 1046, 1060, 1067, 1073, 1096, 1110, 1113, 1114, 1153, 1166, 1176, 1202, 1237, 1250, 1256, 1266, 1272, 1288, 1301, 1314, 1332, 1352, 1375, 1382, 1400, 1400, 1405, 1414, 1431, 1434, 1479, 1482, 1494, 1494, 1500, 1505, 1505, 1512, 1517, 1532, 1537, 1588, 1621, 1737, 3028, 3033, 3037, 3043, 3047, 3074, 3082, 3102, 3106, 3115, 3115, 3126, 3130, 3149, 3154, 3172, 3187, 3192, 3206, 3607, 3720
Zero-point energy: 917 kJ/mol
Entropy at 298.15 K (vibrations below 60 cm^-1 counted as 60): 617.1 J/(mol K)
Rotational constants (GHz): 0.412, 0.270, 0.199

42
C14H21FN4O2
C 2.02 -3.18 0.43
C 2.45 -2.17 1.48
C 1.66 -2.08 2.80
C 1.86 -0.56 2.78
O 0.77 0.19 3.23
C 2.16 -0.67 1.26
F 3.26 0.05 0.83
N 1.05 -0.45 0.41
C 0.51 0.82 0.27
O 0.83 1.75 0.99
N -0.42 0.93 -0.75
C -1.03 -0.26 -1.22
C -1.90 -1.01 -0.44
C -2.42 -2.16 -1.02
N -2.13 -2.58 -2.25
N -1.29 -1.86 -2.99
C -0.76 -0.75 -2.50
C -1.10 2.25 -0.99
C -1.95 2.63 0.22
C -0.06 3.32 -1.30
C -2.02 2.11 -2.20
H 0.95 -3.14 0.25
H 2.54 -3.02 -0.52
H 2.26 -4.19 0.76
H 3.51 -2.25 1.68
H 0.61 -2.31 2.65
H 2.04 -2.62 3.66
H 2.79 -0.27 3.27
H 0.81 1.04 2.77
H 0.99 -1.06 -0.39
H -2.14 -0.71 0.57
H -3.11 -2.79 -0.47
H -0.08 -0.22 -3.15
H -2.71 1.87 0.41
H -1.33 2.74 1.11
H -2.46 3.57 0.03
H -0.57 4.25 -1.53
H 0.61 3.48 -0.46
H 0.53 3.02 -2.17
H -2.47 3.08 -2.38
H -2.81 1.39 -2.05
H -1.46 1.83 -3.10

C[Si](C)(C)c1ccc(S(C)(=O)=O)cc1C(F)(F)F, C11H15F3O2SSi

Harmonic vibrations (cm^-1): 26, 32, 57, 75, 104, 107, 126, 134, 144, 159, 174, 192, 208, 212, 223, 230, 236, 264, 275, 312, 315, 330, 358, 409, 431, 462, 484, 490, 545, 559, 606, 640, 648, 670, 689, 700, 706, 734, 748, 776, 778, 793, 845, 863, 869, 872, 879, 941, 976, 978, 1001, 1065, 1110, 1142, 1151, 1177, 1192, 1208, 1271, 1291, 1294, 1303, 1312, 1340, 1352, 1383, 1428, 1458, 1459, 1462, 1463, 1464, 1470, 1476, 1482, 1508, 1598, 1638, 3028, 3032, 3035, 3059, 3106, 3108, 3111, 3117, 3140, 3150, 3166, 3176, 3197, 3211, 3216
Zero-point energy: 644 kJ/mol
Entropy at 298.15 K (vibrations below 60 cm^-1 counted as 60): 608.5 J/(mol K)
Rotational constants (GHz): 0.581, 0.211, 0.174

33
C11H15F3O2SSi
C 0.57 -3.23 -0.73
Si -0.07 -2.27 0.74
C 0.90 -2.63 2.29
C -1.84 -2.80 1.05
C -0.12 -0.41 0.31
C -1.38 0.09 -0.06
C -1.58 1.42 -0.43
C -0.50 2.28 -0.44
S -0.72 3.97 -0.91
C -0.38 3.95 -2.65
O -2.11 4.29 -0.74
O 0.30 4.74 -0.27
C 0.76 1.84 -0.08
C 0.94 0.50 0.28
C 2.33 0.10 0.69
F 2.67 -1.10 0.20
F 2.45 0.02 2.03
F 3.26 0.96 0.28
H 1.62 -3.03 -0.93
H -0.01 -3.00 -1.62
H 0.46 -4.30 -0.54
H 0.70 -3.67 2.58
H 0.58 -1.99 3.11
H 1.97 -2.52 2.16
H -2.46 -2.76 0.16
H -2.32 -2.21 1.83
H -1.83 -3.84 1.39
H -2.24 -0.56 -0.04
H -2.57 1.78 -0.69
H -0.50 4.97 -2.99
H -1.09 3.29 -3.14
H 0.64 3.61 -2.80
H 1.59 2.53 -0.06